Calculated positions (bohr), molecules relaxed and distorted. Atoms in the order of the SMILES, hydrogens last

FCC/C=C\Cc1ccccc1

0.0177 hartree higher:
atom,x (bohr),y (bohr),z (bohr)
F1,1.198,0.178,-5.413
C2,0.862,-2.297,-6.151
C3,-0.476,-3.844,-4.203
C4,1.042,-4.143,-1.815
C5,0.523,-3.114,0.431
C6,-1.649,-1.540,1.156
C7,-0.825,0.944,2.257
C8,0.525,2.668,0.696
C9,1.299,5.052,1.684
C10,0.732,5.745,4.211
C11,-0.613,4.075,5.707
C12,-1.303,1.786,4.718
H13,2.702,-3.049,-6.550
H14,-0.260,-2.359,-7.915
H15,-0.967,-5.670,-4.938
H16,-2.310,-2.864,-3.765
H17,2.718,-5.160,-1.942
H18,1.799,-3.446,1.916
H19,-2.960,-1.156,-0.481
H20,-2.781,-2.461,2.605
H21,0.959,2.201,-1.265
H22,2.387,6.342,0.535
H23,1.329,7.509,4.926
H24,-1.085,4.542,7.546
H25,-2.493,0.389,5.943

Relaxed:
atom,x (bohr),y (bohr),z (bohr)
F1,1.190,0.155,-5.406
C2,0.877,-2.337,-6.181
C3,-0.505,-3.815,-4.162
C4,1.021,-4.095,-1.794
C5,0.510,-3.122,0.476
C6,-1.707,-1.504,1.193
C7,-0.872,1.017,2.242
C8,0.496,2.693,0.732
C9,1.268,5.014,1.681
C10,0.694,5.692,4.157
C11,-0.658,4.032,5.677
C12,-1.434,1.708,4.719
H13,2.755,-3.109,-6.530
H14,-0.188,-2.300,-7.942
H15,-0.914,-5.684,-4.946
H16,-2.317,-2.905,-3.805
H17,2.741,-5.196,-1.990
H18,1.837,-3.489,1.992
H19,-2.935,-1.193,-0.429
H20,-2.830,-2.478,2.624
H21,0.954,2.162,-1.191
H22,2.319,6.298,0.489
H23,1.297,7.499,4.893
H24,-1.110,4.541,7.602
H25,-2.492,0.421,5.905

O=C(O)C[C@@H]1CC[C@H]1C1CC1

Relaxed:
atom,x (bohr),y (bohr),z (bohr)
O1,-4.320,2.540,-2.918
C2,-2.288,1.767,-3.590
O3,-0.448,3.326,-4.430
C4,-1.455,-0.944,-3.592
C5,0.739,-1.403,-1.799
C6,1.520,-4.154,-1.236
C7,2.100,-3.322,1.500
C8,0.343,-1.027,1.077
C9,0.992,1.458,2.251
C10,0.014,2.075,4.846
C11,-1.018,3.442,2.579
H12,-1.126,5.015,-4.317
H13,-3.080,-2.087,-3.054
H14,-0.899,-1.450,-5.513
H15,2.384,-0.311,-2.398
H16,3.037,-4.978,-2.352
H17,-0.121,-5.400,-1.295
H18,4.056,-2.702,1.690
H19,1.649,-4.616,3.032
H20,-1.602,-1.543,1.565
H21,2.871,2.142,1.813
H22,-1.188,0.690,5.742
H23,1.230,3.108,6.118
H24,-0.489,5.395,2.325
H25,-2.905,2.975,1.957

0.3816 hartree higher:
atom,x (bohr),y (bohr),z (bohr)
O1,-4.426,2.438,-2.940
C2,-2.385,1.578,-3.570
O3,-0.482,3.086,-4.321
C4,-1.303,-1.056,-3.410
C5,0.706,-1.582,-1.970
C6,1.312,-3.970,-1.166
C7,1.781,-3.429,1.833
C8,0.275,-0.956,0.573
C9,1.374,1.324,2.269
C10,-0.063,2.155,4.588
C11,-1.523,3.531,2.619
H12,-1.067,5.630,-4.412
H13,-2.995,-1.995,-3.186
H14,-0.944,-1.258,-5.708
H15,2.548,-0.359,-2.204
H16,2.812,-5.120,-2.370
H17,0.039,-5.632,-1.393
H18,3.720,-2.897,2.015
H19,1.524,-4.779,2.936
H20,-1.818,-1.562,1.666
H21,2.744,2.257,1.808
H22,-0.991,0.681,5.665
H23,1.258,2.935,5.833
H24,-0.218,5.404,1.997
H25,-3.303,2.934,2.248

C=C/C=N/OC(=O)CS(C)(=O)=O

0.0251 hartree higher:
atom,x (bohr),y (bohr),z (bohr)
C1,-0.148,-2.280,9.098
C2,-1.244,-0.853,7.237
C3,-0.781,-1.514,4.556
N4,-1.619,-0.195,2.882
O5,-0.960,-1.235,0.467
C6,-1.520,0.372,-1.511
O7,-2.416,2.421,-1.335
C8,-0.735,-0.915,-3.871
S9,2.057,0.394,-5.144
C10,1.326,3.469,-5.946
O11,3.877,0.418,-3.060
O12,2.675,-0.922,-7.439
H13,-0.551,-1.768,11.045
H14,0.874,-3.903,8.735
H15,-2.221,0.721,7.537
H16,0.430,-3.252,4.157
H17,-0.319,-2.901,-3.631
H18,-2.179,-0.628,-5.324
H19,-0.117,3.445,-7.521
H20,2.952,4.320,-6.581
H21,0.544,4.520,-4.336

Relaxed:
atom,x (bohr),y (bohr),z (bohr)
C1,-0.228,-2.248,9.108
C2,-1.161,-0.872,7.205
C3,-0.697,-1.539,4.590
N4,-1.649,-0.153,2.853
O5,-0.978,-1.216,0.481
C6,-1.505,0.351,-1.472
O7,-2.388,2.425,-1.323
C8,-0.752,-0.911,-3.910
S9,2.111,0.404,-5.135
C10,1.282,3.517,-5.970
O11,3.892,0.501,-3.100
O12,2.680,-0.975,-7.393
H13,-0.577,-1.742,11.052
H14,0.907,-3.911,8.753
H15,-2.294,0.795,7.541
H16,0.443,-3.186,4.137
H17,-0.329,-2.908,-3.664
H18,-2.224,-0.656,-5.322
H19,-0.114,3.455,-7.477
H20,3.023,4.379,-6.637
H21,0.558,4.492,-4.317

C=C=CCCC

Relaxed:
atom,x (bohr),y (bohr),z (bohr)
C1,-4.892,0.799,2.646
C2,-2.684,-0.314,2.693
C3,-0.477,-1.426,2.734
C4,1.506,-1.170,0.710
C5,0.764,0.540,-1.473
C6,2.829,0.701,-3.467
H7,-5.156,2.647,3.475
H8,-6.509,-0.106,1.785
H9,-0.035,-2.625,4.337
H10,1.957,-3.056,-0.010
H11,3.249,-0.470,1.579
H12,-0.980,-0.160,-2.320
H13,0.337,2.421,-0.746
H14,2.267,1.920,-5.027
H15,3.252,-1.160,-4.244
H16,4.572,1.459,-2.672

0.1588 hartree higher:
atom,x (bohr),y (bohr),z (bohr)
C1,-4.886,0.832,2.383
C2,-2.816,-0.251,3.277
C3,-0.647,-1.257,2.873
C4,1.653,-1.201,0.761
C5,0.514,0.659,-1.691
C6,2.852,0.473,-3.507
H7,-5.440,2.580,3.391
H8,-6.374,-0.493,1.976
H9,0.101,-2.774,4.369
H10,2.253,-3.114,-0.120
H11,2.991,-0.542,1.544
H12,-1.148,-0.491,-2.470
H13,0.481,2.498,-0.760
H14,2.524,1.945,-5.070
H15,3.411,-1.108,-3.999
H16,4.577,1.635,-2.473

C=C[C@@H]([SiH3])C[C@@H](C=C)[C@@H]1CO1

Relaxed:
atom,x (bohr),y (bohr),z (bohr)
C1,-4.371,-0.956,3.788
C2,-3.675,0.446,1.813
C3,-2.670,-0.569,-0.630
Si4,-5.134,-0.201,-3.168
C5,-0.213,0.767,-1.410
C6,1.973,0.327,0.420
C7,3.006,-2.323,0.451
C8,2.599,-4.108,-1.276
C9,4.105,2.124,-0.176
C10,5.616,3.304,1.810
O11,3.700,4.702,0.509
H12,-4.199,-2.994,3.753
H13,-5.131,-0.101,5.481
H14,-3.863,2.489,1.924
H15,-2.323,-2.594,-0.410
H16,-4.114,-1.109,-5.608
H17,-7.427,-1.655,-2.531
H18,-5.803,2.498,-3.429
H19,0.351,0.196,-3.314
H20,-0.555,2.804,-1.493
H21,1.323,0.791,2.328
H22,4.260,-2.747,2.017
H23,1.374,-3.813,-2.885
H24,3.486,-5.939,-1.113
H25,4.965,1.881,-2.025
H26,5.184,2.878,3.765
H27,7.533,3.899,1.418

0.2029 hartree higher:
atom,x (bohr),y (bohr),z (bohr)
C1,-4.447,-1.050,3.682
C2,-3.620,0.658,1.815
C3,-2.707,-0.541,-0.456
Si4,-4.980,-0.070,-3.203
C5,-0.265,0.654,-1.127
C6,1.713,0.346,0.440
C7,2.915,-2.443,0.527
C8,2.373,-4.044,-1.396
C9,4.206,2.194,-0.167
C10,5.576,3.078,1.883
O11,3.798,4.746,0.487
H12,-4.143,-2.843,3.874
H13,-5.343,0.016,5.441
H14,-3.875,2.369,1.787
H15,-2.262,-2.525,-0.440
H16,-4.154,-1.017,-5.499
H17,-7.104,-1.397,-2.784
H18,-5.893,2.605,-3.388
H19,0.403,0.078,-3.322
H20,-0.540,2.719,-1.517
H21,1.345,0.668,2.500
H22,4.352,-2.797,2.321
H23,1.457,-3.580,-2.858
H24,3.354,-5.858,-1.106
H25,4.966,2.093,-2.026
H26,5.111,2.767,3.490
H27,7.410,3.818,1.299

CN(C)CO/C=C/CCO

0.0298 hartree higher:
atom,x (bohr),y (bohr),z (bohr)
C1,-0.926,6.276,1.326
N2,1.160,5.159,-0.068
C3,3.581,5.712,1.108
C4,0.809,2.559,-0.583
O5,0.737,1.114,1.717
C6,0.425,-1.408,1.447
C7,0.185,-2.728,-0.694
C8,-0.171,-5.537,-0.671
C9,-2.750,-6.294,-1.660
O10,-2.536,-8.876,-1.557
H11,-2.697,5.854,0.367
H12,-0.684,8.319,1.372
H13,-1.049,5.582,3.273
H14,3.856,7.750,1.147
H15,5.092,4.874,-0.008
H16,3.711,4.991,3.044
H17,2.372,1.860,-1.737
H18,-0.976,2.279,-1.581
H19,0.404,-2.336,3.270
H20,0.215,-1.798,-2.514
H21,0.048,-6.273,1.242
H22,1.256,-6.461,-1.842
H23,-4.220,-5.499,-0.442
H24,-3.020,-5.538,-3.566
H25,-4.498,-9.481,-2.269

Relaxed:
atom,x (bohr),y (bohr),z (bohr)
C1,-0.926,6.276,1.326
N2,1.160,5.159,-0.068
C3,3.581,5.712,1.108
C4,0.809,2.559,-0.583
O5,0.737,1.114,1.717
C6,0.425,-1.408,1.447
C7,0.185,-2.728,-0.694
C8,-0.171,-5.537,-0.671
C9,-2.750,-6.294,-1.660
O10,-2.863,-8.977,-1.675
H11,-2.697,5.854,0.367
H12,-0.684,8.319,1.372
H13,-1.049,5.582,3.273
H14,3.856,7.750,1.147
H15,5.092,4.874,-0.008
H16,3.711,4.991,3.044
H17,2.372,1.860,-1.737
H18,-0.976,2.279,-1.581
H19,0.404,-2.336,3.270
H20,0.215,-1.798,-2.514
H21,0.048,-6.273,1.242
H22,1.256,-6.461,-1.842
H23,-4.220,-5.499,-0.442
H24,-3.020,-5.538,-3.566
H25,-4.498,-9.481,-2.269